## Calculated geometry (isolated molecules, Å, at the energy minimum)

24
C8H12N2OS
H 0.12 1.07 -2.50
H 1.54 -0.63 0.57
C -0.34 1.80 0.75
H -0.40 -1.96 2.20
C -0.26 1.01 -0.39
H -1.19 -1.98 -1.46
H -0.59 1.37 1.71
H -1.97 -0.56 -1.67
C 0.48 -2.59 2.10
O -0.39 -3.48 -0.21
S 0.84 -2.88 0.37
N 0.19 3.79 -0.50
H 0.29 -3.56 2.54
C -0.45 -0.48 -0.32
H 1.35 -2.13 2.58
H -1.05 -0.70 0.57
N -1.06 -0.98 -1.55
H 0.51 3.53 -2.51
C 0.06 1.64 -1.59
C -0.12 3.17 0.65
H -0.19 3.80 1.52
C 0.27 3.02 -1.59
C 0.92 -1.15 -0.16
H 1.43 -1.14 -1.12
SMILES: C[S@@](=O)C[C@H](N)c1ccncc1

28
C10H11F3O3S
F 0.18 0.22 -4.27
C 0.12 1.53 -4.04
H 2.34 0.28 0.24
F 1.21 2.07 -4.60
C 0.75 1.52 -0.50
H -0.41 -3.44 4.24
H 1.40 0.36 -2.18
C -1.09 0.72 0.75
S -0.32 -2.68 0.73
H -2.85 -0.13 1.55
O -1.07 1.70 1.45
H 1.59 1.32 1.46
C 0.08 -3.56 2.14
O -0.27 0.52 -0.29
C -0.53 -3.03 3.24
C -1.33 -1.90 2.93
H -1.90 -1.34 3.66
H -2.41 -0.75 -0.05
H 2.69 2.01 0.27
H 0.31 2.50 -0.31
H 0.74 -4.41 2.08
O 0.03 1.82 -2.73
C -1.32 -1.59 1.60
C 1.92 1.26 0.43
C -2.03 -0.45 0.93
F -0.95 2.02 -4.65
H 2.00 2.04 -2.15
C 1.14 1.40 -1.94
SMILES: C[C@@H](COC(F)(F)F)OC(=O)Cc1cccs1

13
C3H4N2O4
H 0.59 -1.30 1.13
C 0.73 -0.50 0.40
O -1.79 -1.81 0.89
H 1.59 -0.71 -0.24
H 0.33 1.72 -2.38
C -0.52 -0.29 -0.37
N 1.09 0.72 1.20
O 2.27 0.86 1.47
N -0.63 0.50 -1.38
O 0.55 1.15 -1.64
H -2.63 -0.78 -0.63
O 0.18 1.45 1.55
C -1.76 -1.02 -0.01
SMILES: O=C/C(C[N+](=O)[O-])=N/O

13
C3H4N2O4
C 0.29 -1.34 -0.78
H 0.04 -2.36 -0.51
O 0.03 -1.88 1.83
O -0.75 2.71 -1.34
O -1.79 0.86 -0.91
N 0.12 -0.53 1.54
H 0.48 1.77 0.76
N -0.82 1.60 -0.86
O 0.61 -1.03 -1.91
H 1.23 1.28 -0.78
C 0.25 -0.30 0.29
H -0.07 -1.89 2.78
C 0.39 1.12 -0.11
SMILES: O=C/C(C[N+](=O)[O-])=N\O

39
C13H23NO2
H 1.26 2.94 -2.21
C 0.22 0.19 1.93
N -2.68 -1.05 -1.41
C -0.78 0.84 -0.74
H -1.19 1.79 1.73
O -3.44 -0.99 -0.45
C -0.17 -3.26 0.32
H -0.71 0.98 -1.82
H 2.41 2.69 1.43
C -0.13 1.61 1.52
H 0.03 0.04 2.99
C 2.39 2.86 0.35
H -1.61 -3.75 -1.24
C 0.10 1.84 0.02
H -0.27 2.85 -0.23
H 0.97 -2.23 1.83
H 1.96 3.86 0.19
C -1.30 -1.62 -1.18
H -2.29 -2.95 0.17
H -1.82 1.04 -0.46
H 0.58 -0.81 -0.68
C 1.74 2.01 -1.90
H 0.71 -3.18 -0.33
H -0.90 -1.71 -2.18
H -1.61 -0.77 1.39
C -0.55 -0.86 1.13
C -0.45 -0.61 -0.37
H -0.66 -2.66 2.33
H 2.80 2.08 -2.16
H 1.31 1.20 -2.48
H 3.42 2.88 -0.00
C 1.58 1.81 -0.39
H -0.19 -4.29 0.68
O -2.94 -0.66 -2.54
H 0.43 2.33 2.12
H 1.29 0.02 1.78
C -0.07 -2.28 1.49
H 2.00 0.83 -0.14
C -1.42 -2.98 -0.49
SMILES: CC(C)[C@@H]1CC[C@@H]2CCC[C@@H]([N+](=O)[O-])[C@H]2C1